Reaction enthalpies from bond strengths (computed, isolated molecules, 298.15 K, bond dissociation enthalpies in kJ/mol, ±2 kJ/mol)

COCC(=O)CC=O + hydrogen bromide, Br → COCC(=O)Br + acetaldehyde, CC=O; broken C-C in COCC(=O)CC=O 319.1, Br-H in hydrogen bromide, Br 364.7; formed C-Br in COCC(=O)Br 290.1, C-H in acetaldehyde, CC=O 398.6; ΔH 683.8 - 688.7 = -4.9 kJ/mol

C1CC2SCCC2CS1 + chlorine, ClCl → ClC1SCCC2SCCC12 + hydrogen chloride, Cl; broken C-H in C1CC2SCCC2CS1 389.1, Cl-Cl in chlorine, ClCl 242.0; formed C-Cl in ClC1SCCC2SCCC12 320.0, H-Cl in hydrogen chloride, Cl 431.1; ΔH 631.1 - 751.1 = -120.0 kJ/mol